A distorted molecule, calculated positions (Å) and forces (kcal/mol/Å, ±0.2). Atoms in the order of the SMILES, hydrogens last

## N#C[C@H]1C[C@@H]1/C=C/CF

Energy above the relaxed shape: 46.1 kcal/mol

Positions:
N1 2.343 -0.119 -3.655
C2 1.548 -0.204 -2.833
C3 0.604 -0.318 -1.725
C4 0.722 -1.443 -0.852
C5 1.000 -0.149 -0.387
C6 0.124 0.699 0.446
C7 -0.845 0.194 1.343
C8 -1.621 1.038 2.171
F9 -2.939 0.773 1.881
H10 -0.432 0.038 -2.097
H11 1.399 -2.209 -0.992
H12 -0.231 -1.929 -0.543
H13 2.053 0.095 -0.363
H14 0.282 1.711 0.538
H15 -0.919 -1.023 1.428
H16 -1.404 1.989 2.151
H17 -1.516 0.672 3.363

Forces:
N1 18.4 2.0 -23.0
C2 -18.2 0.2 35.1
C3 -62.9 34.3 -154.6
C4 -87.8 -91.3 31.4
C5 50.4 84.7 73.7
C6 -62.6 -86.9 75.6
C7 99.7 -74.5 -81.3
C8 -41.4 -133.7 114.5
F9 -22.5 13.1 -3.6
H10 39.2 -17.3 24.2
H11 43.4 -20.0 -7.5
H12 13.3 16.4 -5.2
H13 2.8 3.2 13.0
H14 12.1 52.4 -10.4
H15 -3.8 76.3 -3.6
H16 20.2 117.9 -11.1
H17 -0.5 23.3 -67.1